Conformers of C=C[C@H](OC/C=C\F)c1ccc(F)cc1, computed (isolated molecules, atoms numbered as in the SMILES, hydrogens last, from a machine-learned potential, ±0.1 kcal/mol):

conformer,shape,relative energy (kcal/mol)
1,C1-C2-C3-O4 1°; C2-C3-O4-C5 169°; C3-O4-C5-C6 -75°; O4-C5-C6-C7 116°; C2-C3-C9-C10 -117°,0.00
2,C1-C2-C3-O4 0°; C2-C3-O4-C5 169°; C3-O4-C5-C6 176°; O4-C5-C6-C7 128°; C2-C3-C9-C10 67°,0.80
3,C1-C2-C3-O4 2°; C2-C3-O4-C5 172°; C3-O4-C5-C6 -175°; O4-C5-C6-C7 -127°; C2-C3-C9-C10 -110°,0.81
4,C1-C2-C3-O4 1°; C2-C3-O4-C5 167°; C3-O4-C5-C6 86°; O4-C5-C6-C7 -126°; C2-C3-C9-C10 61°,1.10
5,C1-C2-C3-O4 -124°; C2-C3-O4-C5 170°; C3-O4-C5-C6 -179°; O4-C5-C6-C7 -126°; C2-C3-C9-C10 -95°,1.20